Conformers (computed, gas phase, atoms numbered as in the SMILES, hydrogens last, ±0.004 eV):

C=CN1C[C@@H](C(=O)O)CC1=O:

| conformer | shape | energy above the lowest (eV) |
| --- | --- | --- |
| 1 | C1-C2-N3-C4 1°; C4-C5-C6-O7 12°; C5-C6-O8-H18 -178° | 0.000 |
| 2 | C1-C2-N3-C4 2°; C4-C5-C6-O7 110°; C5-C6-O8-H18 179° | 0.004 |
| 3 | C1-C2-N3-C4 -1°; C4-C5-C6-O7 -2°; C5-C6-O8-H18 180° | 0.014 |
| 4 | C1-C2-N3-C4 -1°; C4-C5-C6-O7 114°; C5-C6-O8-H18 179° | 0.023 |
| 5 | C1-C2-N3-C4 1°; C4-C5-C6-O7 -119°; C5-C6-O8-H18 180° | 0.039 |

C=CN1C[C@@H](C(=O)OC)CC1=O:

| conformer | shape | energy above the lowest (eV) |
| --- | --- | --- |
| 1 | C1-C2-N3-C4 0°; C4-C5-C6-O7 22°; C5-C6-O8-C9 -177° | 0.000 |
| 2 | C1-C2-N3-C4 1°; C4-C5-C6-O7 105°; C5-C6-O8-C9 177° | 0.004 |
| 3 | C1-C2-N3-C4 -1°; C4-C5-C6-O7 -4°; C5-C6-O8-C9 -180° | 0.015 |
| 4 | C1-C2-N3-C4 -2°; C4-C5-C6-O7 112°; C5-C6-O8-C9 179° | 0.024 |
| 5 | C1-C2-N3-C4 1°; C4-C5-C6-O7 -115°; C5-C6-O8-C9 -179° | 0.044 |